Relaxed molecules: computed positions (Å); atoms in the order of the SMILES, hydrogens last

atom x y z
C1 -4.257 1.335 1.849
N2 -3.287 1.616 0.807
C3 -1.955 1.853 1.318
C4 -3.348 0.728 -0.272
C5 -2.319 0.241 -0.934
C6 -1.315 -0.185 -1.658
C7 -0.578 -1.480 -1.410
C8 0.843 -1.218 -0.983
C9 1.878 -1.177 -1.915
C10 3.178 -0.885 -1.524
C11 3.453 -0.630 -0.186
C12 4.862 -0.368 0.249
F13 5.579 0.231 -0.709
F14 4.915 0.414 1.333
F15 5.505 -1.503 0.561
C16 2.432 -0.669 0.758
C17 1.135 -0.957 0.356
H18 -3.998 0.439 2.429
H19 -4.313 2.184 2.528
H20 -5.237 1.186 1.401
H21 -1.307 2.189 0.512
H22 -1.514 0.945 1.754
H23 -2.000 2.623 2.085
H24 -4.354 0.461 -0.576
H25 -0.943 0.427 -2.476
H26 -0.577 -2.078 -2.325
H27 -1.101 -2.045 -0.641
H28 1.665 -1.375 -2.958
H29 3.973 -0.852 -2.255
H30 2.650 -0.470 1.797
H31 0.338 -0.978 1.087

Bonds of each atom but hydrogen, with their lengths:
C1: N2 1.451, H18 1.098, H19 1.089, H20 1.088
N2: C1 1.451, C3 1.446, C4 1.399
C3: N2 1.446, H21 1.087, H22 1.100, H23 1.088
C4: N2 1.399, C5 1.317, H24 1.084
C5: C4 1.317, C6 1.309
C6: C5 1.309, C7 1.511, H25 1.087
C7: C6 1.511, C8 1.507, H26 1.093, H27 1.088
C8: C7 1.507, C9 1.393, C17 1.395
C9: C8 1.393, C10 1.389, H28 1.083
C10: C9 1.389, C11 1.390, H29 1.080
C11: C10 1.390, C12 1.498, C16 1.391
C12: C11 1.498, F13 1.338, F14 1.338, F15 1.341
F13: C12 1.338
F14: C12 1.338
F15: C12 1.341
C16: C11 1.391, C17 1.388, H30 1.080
C17: C8 1.395, C16 1.388, H31 1.082

Double bonds: C4=C5, C5=C6
Aromatic bonds: C8:C9, C8:C17, C9:C10, C10:C11, C11:C16, C16:C17

SMILES: CN(C)C=C=CCc1ccc(C(F)(F)F)cc1

---

atom x y z
O1 -0.585 1.467 0.377
C2 0.293 0.982 -0.325
C3 1.077 -0.192 0.119
C4 0.611 -1.110 0.978
C5 -0.776 -1.132 1.580
O6 -0.870 -0.180 2.626
C7 -1.087 -2.497 2.132
C8 -2.111 -2.664 3.211
C9 -0.650 -2.857 3.523
C10 0.608 1.587 -1.647
C11 1.341 0.905 -2.620
C12 1.588 1.488 -3.856
C13 1.101 2.760 -4.091
F14 1.340 3.332 -5.277
C15 0.371 3.467 -3.148
C16 0.120 2.867 -1.926
H17 2.084 -0.286 -0.263
H18 1.277 -1.911 1.280
H19 -1.504 -0.888 0.798
H20 -0.821 0.674 2.180
H21 -1.033 -3.284 1.390
H22 -2.570 -1.763 3.587
H23 -2.744 -3.537 3.174
H24 -0.174 -2.081 4.100
H25 -0.295 -3.861 3.699
H26 1.705 -0.093 -2.426
H27 2.143 0.976 -4.627
H28 0.014 4.459 -3.382
H29 -0.453 3.378 -1.166

Bonds of each atom but hydrogen, with their lengths:
O1: C2 1.224
C2: O1 1.224, C3 1.480, C10 1.488
C3: C2 1.480, C4 1.341, H17 1.081
C4: C3 1.341, C5 1.512, H18 1.085
C5: C4 1.512, O6 1.417, C7 1.505, H19 1.096
O6: C5 1.417, H20 0.965
C7: C5 1.505, C8 1.497, C9 1.502, H21 1.083
C8: C7 1.497, C9 1.506, H22 1.079, H23 1.079
C9: C7 1.502, C8 1.506, H24 1.078, H25 1.079
C10: C2 1.488, C11 1.396, C16 1.398
C11: C10 1.396, C12 1.389, H26 1.080
C12: C11 1.389, C13 1.382, H27 1.079
C13: C12 1.382, F14 1.338, C15 1.386
F14: C13 1.338
C15: C13 1.386, C16 1.384, H28 1.080
C16: C10 1.398, C15 1.384, H29 1.080

Double bonds: O1=C2, C3=C4
Aromatic bonds: C10:C11, C10:C16, C11:C12, C12:C13, C13:C15, C15:C16

C5 [C@H]: H19, O6, C7 anticlockwise seen from C4
C3=C4 Z: C2 and C5 on the same side

SMILES: O=C(/C=C\[C@H](O)C1CC1)c1ccc(F)cc1

---

atom x y z
C1 1.519 2.733 -0.434
O2 1.324 1.427 0.064
C3 0.923 1.436 1.413
C4 0.678 -0.002 1.840
C5 -0.498 -0.587 1.103
O6 -1.625 -0.536 1.608
C7 -0.285 -1.178 -0.208
C8 -1.337 -1.700 -0.874
O9 -2.584 -1.729 -0.437
C10 -1.204 -2.326 -2.243
F11 -1.973 -1.694 -3.128
F12 -1.581 -3.604 -2.218
F13 0.052 -2.278 -2.682
H14 0.591 3.310 -0.397
H15 2.286 3.262 0.139
H16 1.842 2.639 -1.466
H17 1.704 1.881 2.040
H18 0.009 2.027 1.538
H19 1.578 -0.585 1.643
H20 0.452 -0.028 2.904
H21 0.694 -1.177 -0.652
H22 -2.560 -1.286 0.449

Bonds of each atom but hydrogen, with their lengths:
C1: O2 1.411, H14 1.093, H15 1.094, H16 1.085
O2: C1 1.411, C3 1.407
C3: O2 1.407, C4 1.520, H17 1.096, H18 1.096
C4: C3 1.520, C5 1.506, H19 1.090, H20 1.088
C5: C4 1.506, O6 1.236, C7 1.454
O6: C5 1.236
C7: C5 1.454, C8 1.350, H21 1.075
C8: C7 1.350, O9 1.322, C10 1.511
O9: C8 1.322, H22 0.991
C10: C8 1.511, F11 1.332, F12 1.333, F13 1.331
F11: C10 1.332
F12: C10 1.333
F13: C10 1.331

Double bonds: C5=O6, C7=C8

C7=C8 Z: C5 and O9 on the same side

SMILES: COCCC(=O)/C=C(\O)C(F)(F)F

---

atom x y z
O1 2.774 -0.287 -1.211
P2 1.416 -0.809 -1.311
O3 1.200 -2.345 -1.085
O4 0.757 -0.532 -2.734
C5 0.248 -0.115 -0.119
C6 0.280 1.227 0.245
C7 -0.644 1.679 1.176
C8 -1.555 0.776 1.707
C9 -1.504 -0.549 1.292
N10 -0.622 -0.996 0.397
H11 0.415 -2.469 -0.522
H12 1.341 0.019 -3.263
H13 1.025 1.883 -0.184
H14 -0.650 2.714 1.486
H15 -2.289 1.084 2.435
H16 -2.191 -1.282 1.692

Bonds of each atom but hydrogen, with their lengths:
O1: P2 1.458
P2: O1 1.458, O3 1.567, O4 1.592, C5 1.807
O3: P2 1.567, H11 0.974
O4: P2 1.592, H12 0.962
C5: P2 1.807, C6 1.391, N10 1.341
C6: C5 1.391, C7 1.387, H13 1.081
C7: C6 1.387, C8 1.388, H14 1.080
C8: C7 1.388, C9 1.389, H15 1.079
C9: C8 1.389, N10 1.334, H16 1.081
N10: C5 1.341, C9 1.334

Double bond: O1=P2
Aromatic bonds: C5:C6, C5:N10, C6:C7, C7:C8, C8:C9, C9:N10

SMILES: O=P(O)(O)c1ccccn1

---

atom x y z
C1 -0.873 -2.278 -0.871
O2 -2.073 -1.550 -0.566
C3 -2.147 -1.114 0.695
O4 -1.326 -1.346 1.543
C5 -3.428 -0.334 0.935
O6 -3.221 0.757 1.801
C7 -2.741 1.883 1.115
O8 -1.559 1.635 0.421
C9 -0.408 1.554 1.265
C10 0.722 0.976 0.466
C11 1.587 0.049 1.037
C12 2.633 -0.494 0.297
C13 2.829 -0.137 -1.035
C14 3.959 -0.718 -1.838
C15 1.950 0.786 -1.605
C16 0.914 1.342 -0.865
H17 -0.011 -1.622 -0.774
H18 -0.991 -2.611 -1.896
H19 -0.764 -3.123 -0.198
H20 -4.137 -1.001 1.424
H21 -3.841 -0.011 -0.023
H22 -3.462 2.196 0.357
H23 -2.612 2.655 1.874
H24 -0.167 2.563 1.618
H25 -0.618 0.916 2.124
H26 1.423 -0.273 2.057
H27 3.291 -1.220 0.756
H28 3.631 -0.980 -2.843
H29 4.356 -1.613 -1.364
H30 4.775 -0.001 -1.935
H31 2.077 1.071 -2.642
H32 0.235 2.044 -1.327

Bonds of each atom but hydrogen, with their lengths:
C1: O2 1.436, H17 1.088, H18 1.084, H19 1.086
O2: C1 1.436, C3 1.336
C3: O2 1.336, O4 1.203, C5 1.519
O4: C3 1.203
C5: C3 1.519, O6 1.408, H20 1.089, H21 1.092
O6: C5 1.408, C7 1.403
C7: O6 1.403, O8 1.393, H22 1.092, H23 1.090
O8: C7 1.393, C9 1.430
C9: O8 1.430, C10 1.500, H24 1.096, H25 1.090
C10: C9 1.500, C11 1.391, C16 1.394
C11: C10 1.391, C12 1.392, H26 1.082
C12: C11 1.392, C13 1.393, H27 1.082
C13: C12 1.393, C14 1.503, C15 1.396
C14: C13 1.503, H28 1.089, H29 1.088, H30 1.091
C15: C13 1.396, C16 1.389, H31 1.083
C16: C10 1.394, C15 1.389, H32 1.080

Double bond: C3=O4
Aromatic bonds: C10:C11, C10:C16, C11:C12, C12:C13, C13:C15, C15:C16

SMILES: COC(=O)COCOCc1ccc(C)cc1

---

atom x y z
C1 2.773 -1.086 1.454
N2 1.541 -1.533 0.818
C3 1.799 -2.714 0.000
C4 0.908 -0.459 0.067
C5 -0.633 -0.534 0.201
O6 -0.941 -0.789 1.545
C7 -1.171 -1.628 -0.649
N8 -1.564 -2.480 -1.325
C9 -1.235 0.786 -0.239
C10 -1.522 1.762 0.712
C11 -2.003 3.003 0.309
C12 -2.194 3.278 -1.039
C13 -1.908 2.304 -1.990
C14 -1.432 1.060 -1.592
H15 3.177 -1.896 2.059
H16 3.536 -0.788 0.723
H17 2.565 -0.240 2.106
H18 2.207 -3.501 0.630
H19 2.519 -2.498 -0.801
H20 0.878 -3.078 -0.448
H21 1.189 0.493 0.512
H22 1.198 -0.443 -0.990
H23 -0.208 -1.356 1.845
H24 -1.382 1.536 1.759
H25 -2.233 3.753 1.053
H26 -2.570 4.243 -1.349
H27 -2.063 2.507 -3.039
H28 -1.233 0.297 -2.333

Bonds of each atom but hydrogen, with their lengths:
C1: N2 1.457, H15 1.089, H16 1.098, H17 1.088
N2: C1 1.457, C3 1.460, C4 1.455
C3: N2 1.460, H18 1.088, H19 1.098, H20 1.087
C4: N2 1.455, C5 1.549, H21 1.088, H22 1.096
C5: C4 1.549, O6 1.402, C7 1.486, C9 1.516
O6: C5 1.402, H23 0.974
C7: C5 1.486, N8 1.156
N8: C7 1.156
C9: C5 1.516, C10 1.393, C14 1.394
C10: C9 1.393, C11 1.391, H24 1.080
C11: C10 1.391, C12 1.389, H25 1.081
C12: C11 1.389, C13 1.391, H26 1.081
C13: C12 1.391, C14 1.390, H27 1.080
C14: C9 1.394, C13 1.390, H28 1.082

Triple bond: C7#N8
Aromatic bonds: C9:C10, C9:C14, C10:C11, C11:C12, C12:C13, C13:C14

SMILES: CN(C)C[C@](O)(C#N)c1ccccc1

---

atom x y z
N1 3.495 1.460 -1.606
C2 2.666 1.621 -0.816
C3 1.605 1.828 0.172
N4 0.675 0.721 0.115
C5 -0.315 0.620 1.036
S6 -0.485 1.639 2.328
N7 -1.180 -0.412 0.804
C8 -0.842 -1.515 -0.017
C9 -1.877 -2.129 -0.838
O10 -0.886 -1.280 -1.425
H11 1.112 2.783 -0.019
H12 2.037 1.882 1.170
H13 0.533 0.280 -0.782
H14 -1.895 -0.521 1.502
H15 0.024 -2.091 0.289
H16 -2.873 -1.708 -0.811
H17 -1.795 -3.176 -1.101

Bonds of each atom but hydrogen, with their lengths:
N1: C2 1.156
C2: N1 1.156, C3 1.464
C3: C2 1.464, N4 1.447, H11 1.092, H12 1.089
N4: C3 1.447, C5 1.356, H13 1.010
C5: N4 1.356, S6 1.654, N7 1.366
S6: C5 1.654
N7: C5 1.366, C8 1.416, H14 1.005
C8: N7 1.416, C9 1.457, O10 1.428, H15 1.084
C9: C8 1.457, O10 1.431, H16 1.082, H17 1.083
O10: C8 1.428, C9 1.431

Double bond: C5=S6
Triple bond: N1#C2

SMILES: N#CCNC(=S)N[C@H]1CO1

---

atom x y z
N1 0.910 0.868 1.836
C2 -0.223 1.525 1.192
C3 -1.132 0.482 0.546
C4 -0.450 -0.205 -0.589
O5 -0.205 0.588 -1.623
C6 -0.071 -1.515 -0.578
C7 0.607 -2.081 -1.708
O8 0.891 -1.445 -2.729
H9 1.473 1.548 2.328
H10 1.512 0.445 1.142
H11 0.061 2.261 0.433
H12 -0.792 2.047 1.961
H13 -1.425 -0.254 1.292
H14 -2.025 0.973 0.156
H15 0.266 0.030 -2.296
H16 -0.280 -2.126 0.285
H17 0.886 -3.142 -1.650

Bonds of each atom but hydrogen, with their lengths:
N1: C2 1.459, H9 1.011, H10 1.011
C2: N1 1.459, C3 1.527, H11 1.095, H12 1.090
C3: C2 1.527, C4 1.492, H13 1.088, H14 1.091
C4: C3 1.492, O5 1.326, C6 1.364
O5: C4 1.326, H15 0.993
C6: C4 1.364, C7 1.434, H16 1.078
C7: C6 1.434, O8 1.236, H17 1.099
O8: C7 1.236

Double bonds: C4=C6, C7=O8

C4=C6 Z: O5 and C7 on the same side

SMILES: NCC/C(O)=C/C=O